Conformers, computed (gas phase, atoms numbered as in the SMILES, hydrogens last, machine-learned potential, ±0.4 kJ/mol):

CC(=O)N1CC[C@H](OC(F)(F)F)C[C@H]2CNC[C@@]3(N)CCS[C@]213

{"conformer": "1", "shape": "C1-C2-N4-C5 -27°; C6-C7-O8-C9 107°; C7-O8-C9-F10 -58°; C17-C18-N19-H40 45°", "relative_energy_kj_per_mol": 0.00}
{"conformer": "2", "shape": "C1-C2-N4-C5 -20°; C6-C7-O8-C9 124°; C7-O8-C9-F10 -61°; C17-C18-N19-H40 44°", "relative_energy_kj_per_mol": 0.07}
{"conformer": "3", "shape": "C1-C2-N4-C5 -20°; C6-C7-O8-C9 162°; C7-O8-C9-F10 74°; C17-C18-N19-H40 44°", "relative_energy_kj_per_mol": 2.34}
{"conformer": "4", "shape": "C1-C2-N4-C5 -30°; C6-C7-O8-C9 108°; C7-O8-C9-F10 -178°; C17-C18-N19-H40 162°; hydrogen bond N19-H···O3 2.26 Å", "relative_energy_kj_per_mol": 10.45}

CC(=O)N1CC[C@H]1S(N)(=O)=O

{"conformer": "1", "shape": "C1-C2-N4-C5 19°; C6-C7-S8-N9 180°; C7-S8-N9-H20 -50°; hydrogen bond N9-H···O3 1.97 Å", "relative_energy_kj_per_mol": 0.00}
{"conformer": "2", "shape": "C1-C2-N4-C5 21°; C6-C7-S8-N9 -172°; C7-S8-N9-H20 -74°; hydrogen bond N9-H···O3 2.07 Å", "relative_energy_kj_per_mol": 5.86}
{"conformer": "3", "shape": "C1-C2-N4-C5 158°; C6-C7-S8-N9 49°; C7-S8-N9-H20 106°", "relative_energy_kj_per_mol": 15.69}
{"conformer": "4", "shape": "C1-C2-N4-C5 -30°; C6-C7-S8-N9 162°; C7-S8-N9-H20 106°", "relative_energy_kj_per_mol": 20.46}

CC(=O)N1CC[C@H]2[C@@H](NC(=O)c3cnc4c(n3)CCNC4)C[C@H]21

{"conformer": "1", "shape": "C1-C2-N4-C5 6°; C7-C8-N9-C10 -82°; C8-N9-C10-O11 -1°; N9-C10-C12-C13 178°", "relative_energy_kj_per_mol": 0.00}
{"conformer": "2", "shape": "C1-C2-N4-C5 3°; C7-C8-N9-C10 -84°; C8-N9-C10-O11 -2°; N9-C10-C12-C13 175°", "relative_energy_kj_per_mol": 1.95}
{"conformer": "3", "shape": "C1-C2-N4-C5 -175°; C7-C8-N9-C10 -81°; C8-N9-C10-O11 -2°; N9-C10-C12-C13 177°", "relative_energy_kj_per_mol": 2.39}
{"conformer": "4", "shape": "C1-C2-N4-C5 179°; C7-C8-N9-C10 -63°; C8-N9-C10-O11 -2°; N9-C10-C12-C13 -179°", "relative_energy_kj_per_mol": 4.68}
{"conformer": "5", "shape": "C1-C2-N4-C5 -180°; C7-C8-N9-C10 -125°; C8-N9-C10-O11 -1°; N9-C10-C12-C13 179°", "relative_energy_kj_per_mol": 5.81}

CC(=O)N1CC[C@@H]2[C@H](NC(=O)c3cnc4c(n3)CCNC4)C[C@H]21

{"conformer": "1", "shape": "C1-C2-N4-C5 167°; C7-C8-N9-C10 -172°; C8-N9-C10-O11 3°; N9-C10-C12-C13 -180°", "relative_energy_kj_per_mol": 0.00}
{"conformer": "2", "shape": "C1-C2-N4-C5 -23°; C7-C8-N9-C10 73°; C8-N9-C10-O11 1°; N9-C10-C12-C13 -180°", "relative_energy_kj_per_mol": 0.18}
{"conformer": "3", "shape": "C1-C2-N4-C5 167°; C7-C8-N9-C10 -167°; C8-N9-C10-O11 5°; N9-C10-C12-C13 -176°", "relative_energy_kj_per_mol": 0.22}

CC(=O)N1CC[C@H]2CCC[C@H]21

{"conformer": "1", "shape": "C1-C2-N4-C5 -4°", "relative_energy_kj_per_mol": 0.00}
{"conformer": "2", "shape": "C1-C2-N4-C5 -16°", "relative_energy_kj_per_mol": 1.03}
{"conformer": "3", "shape": "C1-C2-N4-C5 179°", "relative_energy_kj_per_mol": 2.75}
{"conformer": "4", "shape": "C1-C2-N4-C5 -8°", "relative_energy_kj_per_mol": 5.10}
{"conformer": "5", "shape": "C1-C2-N4-C5 177°", "relative_energy_kj_per_mol": 6.78}

CC(=O)N1CC[C@H]2CCCC[C@H]21

{"conformer": "1", "shape": "C1-C2-N4-C5 -1°; C6 on C7 axial; N4 on C12 equatorial", "relative_energy_kj_per_mol": 0.00}
{"conformer": "2", "shape": "C1-C2-N4-C5 175°; C6 on C7 axial; N4 on C12 equatorial", "relative_energy_kj_per_mol": 1.50}
{"conformer": "3", "shape": "C1-C2-N4-C5 -10°", "relative_energy_kj_per_mol": 11.94}
{"conformer": "4", "shape": "C1-C2-N4-C5 -15°", "relative_energy_kj_per_mol": 15.39}
{"conformer": "5", "shape": "C1-C2-N4-C5 177°", "relative_energy_kj_per_mol": 16.06}